Heats of reaction, computed (isolated molecules, 298.15 K, ±0.8 kcal/mol)

| reaction | type | heat of reaction (kcal/mol) |
| --- | --- | --- |
| COCC(=O)Nc1cccc([N+](=O)[O-])c1 + chlorine, ClCl → COCC(=O)Nc1cc([N+](=O)[O-])ccc1Cl + hydrogen chloride, Cl | chlorination of the aromatic ring | -28.4 |
| CC(C)(C)CNc1cccc(CN)c1 + chlorine, ClCl → CC(C)(C)CNc1ccc(Cl)c(CN)c1 + hydrogen chloride, Cl | chlorination of the aromatic ring | -30.4 |
| NCc1n[nH]nc1NN + chlorine, ClCl → NNc1n[nH]nc1C(N)Cl + hydrogen chloride, Cl | chlorination of a saturated carbon | -32.5 |